## Calculated heats of reaction (isolated molecules, 298.15 K, from a machine-learned potential, ±3 kJ/mol)

reaction: type; ΔH (kJ/mol); ΔG (kJ/mol)
- O=[N+]([O-])Nc1cccc(CF)c1 + ClCl (chlorine) -> O=[N+]([O-])Nc1cccc(C(F)Cl)c1 + Cl (hydrogen chloride): chlorination of a saturated carbon; -125.3; -121.4
- O=[N+]([O-])Nc1cccc(CF)c1 + C (methane) -> CF (fluoromethane) + Cc1cccc(N[N+](=O)[O-])c1: exchange of groups with methane; 14.5; 7.4
- O=[N+]([O-])Nc1cccc(CF)c1 + O[N+](=O)[O-] (nitric acid) -> O=[N+]([O-])Nc1cc(CF)ccc1[N+](=O)[O-] + O (water): nitration of the aromatic ring with nitric acid; -115.9; -108.6
- O=[N+]([O-])Nc1cccc(CF)c1 + O[N+](=O)[O-] (nitric acid) -> O=[N+]([O-])Nc1cccc(CF)c1[N+](=O)[O-] + O (water): nitration of the aromatic ring with nitric acid; -107.9; -97.6
- O=[N+]([O-])Nc1cccc(CF)c1 + ClCl (chlorine) -> O=[N+]([O-])Nc1cccc(CF)c1Cl + Cl (hydrogen chloride): chlorination of the aromatic ring; -121.3; -117.2
- O=[N+]([O-])Nc1cccc(CF)c1 + ClCl (chlorine) -> O=[N+]([O-])Nc1cc(CF)ccc1Cl + Cl (hydrogen chloride): chlorination of the aromatic ring; -120.6; -117.9
- O=[N+]([O-])Oc1cccc(CCl)c1 + ClCl (chlorine) -> O=[N+]([O-])Oc1cccc(C(Cl)Cl)c1 + Cl (hydrogen chloride): chlorination of a saturated carbon; -107.0; -103.4
- O=[N+]([O-])Oc1cccc(CCl)c1 + O (water) -> Oc1cccc(CCl)c1 + O[N+](=O)[O-] (nitric acid): hydrolysis of the nitrate; -3.0; -7.6
- O=[N+]([O-])Oc1cccc(CCl)c1 + ClCl (chlorine) -> O=[N+]([O-])Oc1cccc(CCl)c1Cl + Cl (hydrogen chloride): chlorination of the aromatic ring; -116.2; -112.3
- O=[N+]([O-])Oc1cccc(CCl)c1 + C (methane) -> CCl (chloromethane) + Cc1cccc(O[N+](=O)[O-])c1: exchange of groups with methane; 9.7; 1.7
- O=[N+]([O-])Oc1cccc(CCl)c1 + O (water) -> O=[N+]([O-])Oc1cccc(CO)c1 + Cl (hydrogen chloride): exchange of chlorine for hydroxyl; 22.3; 23.9
- O=[N+]([O-])Oc1cccc(CCl)c1 + O[N+](=O)[O-] (nitric acid) -> O=[N+]([O-])Oc1ccc([N+](=O)[O-])c(CCl)c1 + O (water): nitration of the aromatic ring with nitric acid; -104.8; -97.9
- O=[N+]([O-])Oc1cccc(CCl)c1 + O[N+](=O)[O-] (nitric acid) -> O=[N+]([O-])Oc1cc(CCl)cc([N+](=O)[O-])c1 + O (water): nitration of the aromatic ring with nitric acid; -116.2; -109.9
- O=[N+]([O-])Oc1cccc(CCl)c1 + ClCl (chlorine) -> O=[N+]([O-])Oc1ccc(Cl)c(CCl)c1 + Cl (hydrogen chloride): chlorination of the aromatic ring; -118.5; -115.4
- O=[N+]([O-])Oc1cccc(CF)c1 + O[N+](=O)[O-] (nitric acid) -> O=[N+]([O-])Oc1ccc([N+](=O)[O-])c(CF)c1 + O (water): nitration of the aromatic ring with nitric acid; -115.6; -106.5
- O=[N+]([O-])Oc1cccc(CF)c1 + O (water) -> Oc1cccc(CF)c1 + O[N+](=O)[O-] (nitric acid): hydrolysis of the nitrate; -3.5; -7.8
- O=[N+]([O-])Oc1cccc(CF)c1 + O[N+](=O)[O-] (nitric acid) -> O=[N+]([O-])Oc1cccc(CF)c1[N+](=O)[O-] + O (water): nitration of the aromatic ring with nitric acid; -100.8; -90.8
- O=[N+]([O-])Oc1cccc(CF)c1 + ClCl (chlorine) -> O=[N+]([O-])Oc1ccc(Cl)c(CF)c1 + Cl (hydrogen chloride): chlorination of the aromatic ring; -122.4; -119.1
- O=[N+]([O-])Oc1cccc(CF)c1 + C (methane) -> CF (fluoromethane) + Cc1cccc(O[N+](=O)[O-])c1: exchange of groups with methane; 13.6; 6.6
- O=[N+]([O-])Oc1cccc(CF)c1 + ClCl (chlorine) -> O=[N+]([O-])Oc1cccc(CF)c1Cl + Cl (hydrogen chloride): chlorination of the aromatic ring; -119.4; -115.1
- O=[N+]([O-])Oc1cccc(CF)c1 + ClCl (chlorine) -> O=[N+]([O-])Oc1cccc(C(F)Cl)c1 + Cl (hydrogen chloride): chlorination of a saturated carbon; -124.9; -120.8
- O=[N+]([O-])Oc1cccc(CS)c1 + ClCl (chlorine) -> O=[N+]([O-])Oc1cccc(C(S)Cl)c1 + Cl (hydrogen chloride): chlorination of a saturated carbon; -111.6; -107.9
- O=[N+]([O-])Oc1cccc(CS)c1 + C (methane) -> CS (methanethiol) + Cc1cccc(O[N+](=O)[O-])c1: exchange of groups with methane; 11.2; -0.1
- O=[N+]([O-])Oc1cccc(CS)c1 + O[N+](=O)[O-] (nitric acid) -> O=[N+]([O-])Oc1cccc(CS)c1[N+](=O)[O-] + O (water): nitration of the aromatic ring with nitric acid; -101.8; -92.4
- O=[N+]([O-])Oc1cccc(CS)c1 + ClCl (chlorine) -> O=[N+]([O-])Oc1cc(Cl)cc(CS)c1 + Cl (hydrogen chloride): chlorination of the aromatic ring; -118.2; -116.1
- O=[N+]([O-])Oc1cccc(CS)c1 + ClCl (chlorine) -> O=[N+]([O-])Oc1cc(CS)ccc1Cl + Cl (hydrogen chloride): chlorination of the aromatic ring; -116.2; -113.3
- O=[N+]([O-])Oc1cccc(CS)c1 + O (water) -> Oc1cccc(CS)c1 + O[N+](=O)[O-] (nitric acid): hydrolysis of the nitrate; -2.3; -7.1
- O=[N+]([O-])Oc1cccc(CS)c1 + O[N+](=O)[O-] (nitric acid) -> O=[N+]([O-])Oc1cc(CS)ccc1[N+](=O)[O-] + O (water): nitration of the aromatic ring with nitric acid; -103.8; -95.9